Geometry and vibrations (computed, isolated molecules, Å, at the energy minimum):

N#CCCC(=O)OCc1ccc([N+](=O)[O-])cc1, C11H10N2O4

Harmonic vibrations (cm^-1): 15, 22, 38, 52, 60, 79, 102, 111, 180, 217, 236, 294, 303, 364, 372, 397, 417, 436, 518, 528, 551, 586, 640, 654, 704, 715, 768, 789, 822, 854, 870, 882, 896, 962, 987, 1000, 1000, 1025, 1037, 1047, 1087, 1124, 1133, 1198, 1199, 1209, 1244, 1287, 1317, 1323, 1338, 1351, 1387, 1400, 1430, 1451, 1471, 1483, 1499, 1536, 1590, 1653, 1658, 1793, 2302, 3070, 3085, 3094, 3113, 3135, 3156, 3190, 3208, 3237, 3238
Zero-point energy: 529 kJ/mol
Entropy at 298.15 K (vibrations below 60 cm^-1 counted as 60): 539.0 J/(mol K)
Rotational constants (GHz): 0.939, 0.176, 0.165

27
N#CCCC(=O)OCc1ccc([N+](=O)[O-])cc1
C -2.588 0.715 1.021
C 2.556 -0.020 -1.708
H 1.501 -0.546 2.462
H -0.268 -2.228 1.987
O 1.800 -0.346 0.486
C -2.279 -1.634 1.565
C -0.919 -1.408 1.716
H -2.717 -2.608 1.712
O -5.224 0.169 0.757
C -0.383 -0.134 1.522
C -1.223 0.922 1.174
H 3.509 -0.441 -1.392
H 3.337 1.870 -2.407
H -3.259 1.516 0.755
H 1.325 1.123 1.869
C -3.088 -0.562 1.220
N 3.948 0.005 -4.870
O 1.402 1.668 -0.439
C 1.856 0.554 -0.507
O -4.948 -1.922 1.249
C 1.095 0.079 1.673
N -4.532 -0.789 1.063
H -0.803 1.903 1.009
H 1.959 -0.853 -2.081
H 1.784 1.448 -3.092
C 2.746 1.039 -2.787
C 3.417 0.476 -3.958

CCN[C@@]1(S)CC[C@@H](SCNC)CC1, C10H22N2S2

Harmonic vibrations (cm^-1): 28, 34, 62, 75, 97, 106, 154, 172, 179, 223, 234, 245, 253, 257, 264, 280, 289, 349, 374, 392, 421, 450, 458, 483, 529, 681, 738, 758, 786, 793, 815, 828, 832, 865, 888, 928, 937, 952, 980, 984, 1005, 1030, 1057, 1101, 1109, 1135, 1138, 1151, 1158, 1164, 1179, 1185, 1219, 1253, 1273, 1279, 1298, 1311, 1321, 1326, 1334, 1356, 1378, 1385, 1389, 1396, 1420, 1454, 1474, 1476, 1483, 1486, 1495, 1497, 1500, 1503, 1508, 1522, 1523, 1528, 2701, 2969, 2971, 2978, 3015, 3028, 3038, 3045, 3048, 3064, 3065, 3068, 3072, 3075, 3089, 3100, 3114, 3126, 3126, 3128, 3509, 3528
Zero-point energy: 836 kJ/mol
Entropy at 298.15 K (vibrations below 60 cm^-1 counted as 60): 549.3 J/(mol K)
Rotational constants (GHz): 0.752, 0.312, 0.260

36
CCN[C@@]1(S)CC[C@@H](SCNC)CC1
H -1.790 -1.183 -1.843
H 2.494 2.060 0.364
H -0.256 -2.983 -1.125
C -0.755 -0.937 1.454
H -0.354 0.078 1.458
C -2.085 3.359 -1.443
H -1.480 1.685 0.574
H 3.779 1.226 -0.513
S 2.350 -3.132 -0.248
H -1.269 -1.095 2.402
C -1.065 -0.979 -1.054
H -2.133 3.597 -2.503
H 3.470 -0.779 0.947
H -0.718 0.042 -1.200
H 0.612 -1.825 -2.123
H -3.113 2.324 0.761
H 0.012 -2.954 1.349
H 2.071 -0.331 -1.072
H -1.057 3.505 -1.113
H 2.961 -2.998 0.935
H -3.371 1.785 -1.635
N -2.458 1.967 -1.239
C -1.747 -1.094 0.305
C 0.106 -1.953 -1.162
H 2.180 0.057 1.812
C 1.113 -1.759 -0.027
S -3.186 0.002 0.490
H 1.097 -1.830 2.139
C 0.395 -1.932 1.310
H 3.999 1.629 1.187
H -2.206 -2.086 0.385
C -2.494 1.633 0.174
C 3.270 1.301 0.448
C 2.670 -0.035 0.842
H -2.719 4.069 -0.894
N 1.678 -0.434 -0.144

CSCNS(=O)(=O)CN(C)C, C5H14N2O2S2

Harmonic vibrations (cm^-1): 36, 50, 63, 78, 110, 157, 183, 195, 226, 247, 262, 285, 301, 334, 361, 380, 423, 454, 474, 544, 577, 711, 763, 780, 857, 874, 927, 952, 979, 1030, 1072, 1081, 1105, 1127, 1158, 1185, 1195, 1249, 1310, 1317, 1324, 1351, 1365, 1381, 1435, 1446, 1455, 1472, 1481, 1483, 1485, 1498, 1505, 1516, 1521, 2959, 2962, 2999, 3053, 3074, 3084, 3094, 3121, 3130, 3142, 3148, 3152, 3154, 3589
Zero-point energy: 543 kJ/mol
Entropy at 298.15 K (vibrations below 60 cm^-1 counted as 60): 493.4 J/(mol K)
Rotational constants (GHz): 1.299, 0.520, 0.454

25
CSCNS(=O)(=O)CN(C)C
H -1.486 2.615 -1.720
H 0.232 -0.359 3.667
N 0.477 -1.454 0.292
H -1.201 2.148 -0.026
H 2.401 -0.646 0.444
C 1.495 -0.739 1.042
O -1.296 0.059 1.186
S -1.054 -0.919 0.170
O -1.885 -2.075 0.041
C -1.073 -0.072 -1.402
H -0.812 -0.832 -2.137
H 0.671 -1.879 4.477
H 1.116 0.256 1.258
H 1.284 1.930 -2.636
N -0.125 1.013 -1.410
H 0.529 -2.462 0.296
H 0.043 3.031 -0.919
C 0.532 1.145 -2.700
C -0.731 2.271 -0.998
S 1.998 -1.568 2.560
C 0.481 -1.406 3.517
H 1.031 0.213 -2.957
H -0.347 -1.910 3.026
H -2.114 0.234 -1.563
H -0.168 1.406 -3.507